Calculated tautomeric equilibria (gas phase, 298.15 K, ±0.04 eV):

| tautomer A | tautomer B | ΔH (A to B) (eV) | ΔG (A to B) (eV) |
| --- | --- | --- | --- |
| C=CC1CC(F)CC1=C(O)Oc1nc2ncc(C(F)F)cc2o1 | C=CC1CC(F)CC1C(=O)Oc1nc2ncc(C(F)F)cc2o1 | -0.738 | -0.758 |